Conformers (computed, isolated molecules, atoms numbered as in the SMILES, hydrogens last, machine-learned potential, ±0.004 eV):

CSc1nnc(N)n1C(C)=O

conformer: shape | ΔE (eV)
1: C1-S2-C3-N4 2°; N5-C6-N7-H15 -156°; C6-N8-C9-C10 172°; hydrogen bond N7-H···O11 2.03 Å | 0.000
2: C1-S2-C3-N4 -1°; N5-C6-N7-H15 125°; C6-N8-C9-C10 4° | 0.141

CCOCOc1nnn(P(C)C)c1CS

1: C1-C2-O3-C4 -166°; C2-O3-C4-O5 -71°; O3-C4-O5-C6 -80°; C4-O5-C6-N7 -73°; N8-N9-P10-C11 -40° | 0.000
2: C1-C2-O3-C4 -133°; C2-O3-C4-O5 107°; O3-C4-O5-C6 -60°; C4-O5-C6-N7 -49°; N8-N9-P10-C11 -40° | 0.071
3: C1-C2-O3-C4 -176°; C2-O3-C4-O5 -72°; O3-C4-O5-C6 -179°; C4-O5-C6-N7 1°; N8-N9-P10-C11 -40° | 0.089
4: C1-C2-O3-C4 176°; C2-O3-C4-O5 67°; O3-C4-O5-C6 71°; C4-O5-C6-N7 34°; N8-N9-P10-C11 -37° | 0.113
5: C1-C2-O3-C4 -174°; C2-O3-C4-O5 -70°; O3-C4-O5-C6 180°; C4-O5-C6-N7 3°; N8-N9-P10-C11 55° | 0.121

CO[SiH2]C(=O)OC

1: C1-O2-Si3-C4 63°; O2-Si3-C4-O5 -15°; Si3-C4-O6-C7 178° | 0.000
2: C1-O2-Si3-C4 63°; O2-Si3-C4-O5 -15°; Si3-C4-O6-C7 179° | 0.001
3: C1-O2-Si3-C4 67°; O2-Si3-C4-O5 171°; Si3-C4-O6-C7 -180° | 0.013
4: C1-O2-Si3-C4 -176°; O2-Si3-C4-O5 175°; Si3-C4-O6-C7 180° | 0.081